Effects of one substituent, calculated (isolated molecules, 298.15 K, from a machine-learned potential, ±0.02 eV)

**Bond dissociation enthalpy**

substituent,molecule,product,bond dissociation enthalpy (eV)
4-(trifluoromethyl)phenyl,FC(F)(F)OCOCc1ccc(C(F)(F)F)cc1,[O]COC(F)(F)F + [CH2]c1ccc(C(F)(F)F)cc1,3.150
4-methylphenyl,Cc1ccc(COCOC(F)(F)F)cc1,[CH2]c1ccc(C)cc1 + [O]COC(F)(F)F,3.203
methylthio,CSCOCOC(F)(F)F,[CH2]SC + [O]COC(F)(F)F,3.447
cyclopropyl,FC(F)(F)OCOCC1CC1,[O]COC(F)(F)F + [CH2]C1CC1,3.646
H,COCOC(F)(F)F,[CH3] + [O]COC(F)(F)F,3.649
methyl,CCOCOC(F)(F)F,[CH2]C + [O]COC(F)(F)F,3.749
2-hydroxyethyl,OCCCOCOC(F)(F)F,[CH2]CCO + [O]COC(F)(F)F,3.817

substituent	molecule	product	bond dissociation enthalpy (eV)
isopropyl	CC(C)c1ccccc1S	CC(C)c1cc[c]cc1S + [H]	4.871
H	thiophenol, Sc1ccccc1	Sc1c[c]ccc1 + [H]	4.882
cyclopropyl	Sc1ccccc1C1CC1	Sc1c[c]ccc1C1CC1 + [H]	4.890
methoxycarbonyl	COC(=O)c1ccccc1S	COC(=O)c1cc[c]cc1S + [H]	4.891
carboxy	O=C(O)c1ccccc1S	O=C(O)c1cc[c]cc1S + [H]	4.891
formyl	O=Cc1ccccc1S	O=Cc1cc[c]cc1S + [H]	4.892
hydroxymethyl	OCc1ccccc1S	OCc1cc[c]cc1S + [H]	4.892
carbamoyl	NC(=O)c1ccccc1S	NC(=O)c1cc[c]cc1S + [H]	4.893
vinyl	C=Cc1ccccc1S	C=Cc1cc[c]cc1S + [H]	4.893
phenyl	Sc1ccccc1-c1ccccc1	Sc1c[c]ccc1-c1ccccc1 + [H]	4.895
tert-butyl	CC(C)(C)c1ccccc1S	CC(C)(C)c1cc[c]cc1S + [H]	4.898
cyano	N#Cc1ccccc1S	N#Cc1cc[c]cc1S + [H]	4.903
trifluoromethyl	FC(F)(F)c1ccccc1S	FC(F)(F)c1cc[c]cc1S + [H]	4.905
dimethylamino	CN(C)c1ccccc1S	CN(C)c1cc[c]cc1S + [H]	4.905
chloro	Sc1ccccc1Cl	Sc1c[c]ccc1Cl + [H]	4.915
acetoxy	CC(=O)Oc1ccccc1S	CC(=O)Oc1cc[c]cc1S + [H]	4.916
nitro	O=[N+]([O-])c1ccccc1S	O=[N+]([O-])c1cc[c]cc1S + [H]	4.917
fluoro	Fc1ccccc1S	Fc1cc[c]cc1S + [H]	4.926
amino	Nc1ccccc1S	Nc1cc[c]cc1S + [H]	4.929
hydroxy	Oc1ccccc1S	Oc1cc[c]cc1S + [H]	4.930

**Proton affinity**

substituent,molecule,product,proton affinity (eV)
4-cyanophenyl,C=CC(CCO)OC(=O)Cc1ccc(C#N)cc1,C=CC(CCO)OC(=[OH+])Cc1ccc(C#N)cc1,8.775
methylsulfonyl,C=CC(CCO)OC(=O)CS(C)(=O)=O,C=CC(CCO)OC(=[OH+])CS(C)(=O)=O,8.804
hydroxy,C=CC(CCO)OC(=O)CO,C=CC(CCO)OC(=[OH+])CO,8.979
H,C=CC(CCO)OC(C)=O,C=CC(CCO)OC(C)=[OH+],9.125
4-methoxyphenyl,C=CC(CCO)OC(=O)Cc1ccc(OC)cc1,C=CC(CCO)OC(=[OH+])Cc1ccc(OC)cc1,9.353
2-oxopropyl,C=CC(CCO)OC(=O)CCC(C)=O,C=CC(CCO)OC(=[OH+])CCC(C)=O,9.532